Calculated vibrations (isolated molecules, harmonic)

**CN(CCCl)C(=O)Cc1ccc(N)cc1, C11H15ClN2O**

Frequencies (harmonic, cm-1): 33, 44, 54, 75, 90, 98, 149, 155, 176, 228, 261, 282, 320, 334, 384, 396, 416, 425, 454, 483, 519, 607, 624, 654, 708, 720, 767, 774, 804, 817, 834, 844, 868, 948, 960, 981, 1003, 1034, 1047, 1065, 1092, 1124, 1144, 1148, 1170, 1201, 1227, 1239, 1286, 1301, 1308, 1316, 1324, 1345, 1361, 1395, 1439, 1465, 1474, 1486, 1493, 1497, 1508, 1532, 1559, 1631, 1658, 1675, 1713, 3036, 3058, 3064, 3092, 3109, 3118, 3148, 3156, 3164, 3165, 3168, 3182, 3184, 3567, 3670
Zero-point energy: 654.5 kJ/mol
Entropy at 298.15 K (vibrations below 60 cm^-1 counted as 60): 523.2 J/(mol K)
Rotational constants (GHz): 0.636, 0.429, 0.301

**CN(C)CC(=O)c1nc(NN)n[nH]1, C6H12N6O**

Frequencies (harmonic, cm-1): 39, 56, 77, 92, 123, 175, 200, 231, 246, 253, 273, 314, 364, 376, 382, 413, 467, 530, 577, 602, 619, 712, 770, 804, 824, 883, 967, 980, 994, 1033, 1071, 1082, 1118, 1125, 1180, 1181, 1211, 1219, 1289, 1314, 1321, 1349, 1367, 1424, 1443, 1447, 1464, 1479, 1496, 1502, 1514, 1519, 1519, 1578, 1592, 1707, 1760, 2919, 2938, 2945, 3066, 3080, 3094, 3128, 3152, 3462, 3558, 3619, 3669
Zero-point energy: 540.0 kJ/mol
Entropy at 298.15 K (vibrations below 60 cm^-1 counted as 60): 479.0 J/(mol K)
Rotational constants (GHz): 2.179, 0.342, 0.306

**CSC/C(=N/O)[Si](C)(C)C, C6H15NOSSi**

Frequencies (harmonic, cm-1): 35, 58, 84, 107, 135, 140, 159, 160, 169, 183, 202, 211, 222, 238, 259, 326, 340, 406, 523, 527, 619, 651, 686, 703, 710, 716, 762, 771, 785, 858, 871, 873, 877, 962, 982, 1015, 1139, 1225, 1254, 1282, 1286, 1293, 1360, 1362, 1454, 1457, 1464, 1465, 1467, 1471, 1473, 1482, 1489, 1643, 3026, 3029, 3031, 3046, 3059, 3103, 3107, 3112, 3121, 3122, 3126, 3137, 3141, 3148, 3841
Zero-point energy: 535.6 kJ/mol
Entropy at 298.15 K (vibrations below 60 cm^-1 counted as 60): 510.4 J/(mol K)
Rotational constants (GHz): 1.251, 0.726, 0.594